Isomers, calculated (gas phase, 298.15 K, from a machine-learned potential, ±0.2 kcal/mol):

**C14H19FN2O2**

| isomer | ΔH relative to the lowest isomer listed (kcal/mol) |
| --- | --- |
| O=C(Nc1ccccn1)[C@@H]1CC[C@@H](F)CC[C@@H](O)C1 | 0.0 |
| O=C(Nc1ccccn1)[C@@H]1CC[C@@H](F)CC[C@H](O)C1 | 3.5 |
| O=C(Nc1ccccn1)[C@@H]1CC[C@H](F)CC[C@H](O)C1 | 2.6 |
| O=C(Nc1ccccn1)[C@@H]1CC[C@H](F)CC[C@@H](O)C1 | 1.7 |

**C8H8N2O**

| isomer | ΔH relative to the lowest isomer listed (kcal/mol) |
| --- | --- |
| O=C[C@@H]1N[C@@H]1c1ccncc1 | 2.9 |
| O=C[C@@H]1N[C@H]1c1ccncc1 | 0.0 |

**C7H12O2**

| isomer | ΔH relative to the lowest isomer listed (kcal/mol) |
| --- | --- |
| CC/C=C\C(=O)COC | 2.0 |
| CC/C=C/C(=O)COC | 0.0 |